## Calculated interaction energies (isolated molecules, molecules kept rigid in the shapes that they have in contact, zero with the same shapes far apart, ±0.1 kcal/mol)

### CS(C)=O (dimethyl sulfoxide) and NC(N)=O (urea), O···H

| distance (Å) | interaction energy (kcal/mol) |
| --- | --- |
| 1.45 | -5.9 |
| 1.65 | -12.2 |
| 1.85 | -13.6 |
| 2.05 | -12.8 |
| 2.25 | -11.3 |
| 2.55 | -8.8 |
| 2.85 | -6.7 |
| 3.35 | -4.3 |
| 3.85 | -2.8 |
| 4.85 | -1.4 |
| 5.85 | -0.8 |
| 7.85 | -0.3 |

### CC(C)N and COC=O (methyl formate), N···O

| distance (Å) | interaction energy (kcal/mol) |
| --- | --- |
| 2.73 | -2.6 |
| 2.93 | -4.4 |
| 3.13 | -4.8 |
| 3.33 | -4.6 |
| 3.53 | -4.1 |
| 3.83 | -3.2 |
| 4.13 | -2.5 |
| 4.63 | -1.5 |
| 5.13 | -1.0 |
| 6.13 | -0.4 |
| 7.13 | -0.2 |
| 9.13 | -0.1 |

### ON1CC1 and O (water), N···H

| distance (Å) | interaction energy (kcal/mol) |
| --- | --- |
| 1.60 | -1.6 |
| 1.80 | -7.0 |
| 2.00 | -8.1 |
| 2.20 | -7.6 |
| 2.40 | -6.4 |
| 2.70 | -4.6 |
| 3.00 | -3.2 |
| 3.50 | -1.8 |
| 4.00 | -1.0 |
| 5.00 | -0.4 |
| 6.00 | -0.2 |
| 8.00 | 0.0 |

### O=[N+]([O-])[C@@H](O)S and FC(F)F (fluoroform), O···C

| distance (Å) | interaction energy (kcal/mol) |
| --- | --- |
| 2.59 | -1.8 |
| 2.79 | -4.8 |
| 2.99 | -5.4 |
| 3.19 | -5.1 |
| 3.39 | -4.4 |
| 3.69 | -3.2 |
| 3.99 | -2.3 |
| 4.49 | -1.3 |
| 4.99 | -0.7 |
| 5.99 | -0.3 |
| 6.99 | -0.1 |
| 8.99 | 0.0 |

### Cl/C=C/Cl and Clc1ccccc1 (chlorobenzene), Cl···Cl

| distance (Å) | interaction energy (kcal/mol) |
| --- | --- |
| 3.57 | -2.5 |
| 3.77 | -4.0 |
| 3.97 | -4.4 |
| 4.17 | -4.2 |
| 4.37 | -3.7 |
| 4.67 | -3.0 |
| 4.97 | -2.3 |
| 5.47 | -1.4 |
| 5.97 | -0.8 |
| 6.97 | -0.3 |
| 7.97 | -0.1 |
| 9.97 | 0.0 |

### N#C/C=C/N and CCO (ethanol), H···O

| distance (Å) | interaction energy (kcal/mol) |
| --- | --- |
| 1.60 | -3.4 |
| 1.80 | -6.9 |
| 2.00 | -7.7 |
| 2.20 | -7.3 |
| 2.40 | -6.5 |
| 2.70 | -5.1 |
| 3.00 | -4.0 |
| 3.50 | -2.6 |
| 4.00 | -1.8 |
| 5.00 | -0.9 |
| 6.00 | -0.5 |
| 8.00 | -0.2 |